Enthalpies of isomers, calculated (isolated molecules, 298.15 K)

C7H9NO2 (±0.8 kJ/mol)

isomer             relative enthalpy (kJ/mol)
C#CC/C(=N\CC=O)OC  0.0
C#CC/C(=N/CC=O)OC  12.3

C9H18N6O2S2 (±1.2 kJ/mol)

isomer                                         relative enthalpy (kJ/mol)
CS[C@@H]1CC[C@](N)(NS(=O)(=O)c2ncn[nH]2)CCN1   0.0
CS[C@@H]1CC[C@@](N)(NS(=O)(=O)c2ncn[nH]2)CCN1  0.7

C11H12ClP (±2 kJ/mol)

isomer                        relative enthalpy (kJ/mol)
CP(C)C1=C[C@@H]1c1ccc(Cl)cc1  76.1
CP(C)CC#Cc1ccc(Cl)cc1         3.3
CP(C)C=C=Cc1ccc(Cl)cc1        0.0

C4H7NO2 (±1.4 kJ/mol)

isomer         relative enthalpy (kJ/mol)
C/C=N/C(=O)CO  65.9
C=NC(=O)COC    150.2
CC(=O)/N=C/CO  67.4
CO/C=N/C(C)=O  58.1
CCC(=O)/N=C\O  0.0

C12H21N3O (±3 kJ/mol)

isomer                                             relative enthalpy (kJ/mol)
C[C@@H](N)Cc1cccc(CCO)c1CNN                        59.3
NC(=O)[C@@H]1CNC[C@@H]2[C@H](C1)[C@H]1CCCN[C@H]12  0.0
Nc1cc(NCC2CCCCCCC2)on1                             98.8
N[C@@H](O[C@H]1CCCCNCC1)c1ccc[nH]1                 46.8
C=C(c1nocc1N(C)C)C(C)(C)CCN                        205.7

C4H4N2OS (±0.8 kJ/mol)

isomer                    relative enthalpy (kJ/mol)
N#C[C@@H]1S[C@H]1/C=N\O   3.2
N#C[C@@H]1S[C@@H]1/C=N/O  0.0
N#C[C@@H]1S[C@H]1/C=N/O   3.6
N#C[C@@H]1S[C@@H]1/C=N\O  2.5

C7H14Si (±0.8 kJ/mol)

isomer                        relative enthalpy (kJ/mol)
C=C[C@@H]1CC[C@@H]([SiH3])C1  3.7
C=C[C@@H]1CC[C@H]([SiH3])C1   0.0

C7H6O3 (±1.9 kJ/mol)

isomer                         relative enthalpy (kJ/mol)
C#CC(=C=O)COC(C)=O             317.7
O=C(O)c1ccccc1O                0.0
C#CC[C@@H]1CC(=O)OC1=O         193.6
C#C[C@@H]1C[C@@H](C=O)C(=O)O1  278.9
O=C[C@@H]1Cc2occc2O1           291.2
C#CCC(=C=O)OC(C)=O             364.3